Distorted molecules, computed positions (Å) and forces (kcal/mol/Å, ±0.2). Atoms in the order of the SMILES, hydrogens last

C=C[C@H](Br)S/C=C/N(C)C:

Energy above the relaxed shape: 64.3 kcal/mol

atom x y z Fx Fy Fz
C1 -2.499 -1.465 -3.833 57.1 -3.0 -11.9
C2 -1.523 -1.911 -2.940 -92.5 -23.1 15.5
C3 -0.882 -1.039 -1.939 -9.8 65.5 -47.7
Br4 1.029 -1.213 -2.404 8.7 1.7 10.1
S5 -1.313 -1.294 -0.200 -5.5 31.5 -18.0
C6 -0.665 0.258 0.513 108.8 -179.1 9.8
C7 0.549 -0.114 1.071 26.5 100.4 50.1
N8 1.462 0.890 1.827 -139.4 7.1 -155.6
C9 2.228 0.510 2.817 59.9 -136.3 33.0
C10 0.891 2.183 1.963 -25.7 31.6 9.4
H11 -2.543 -0.387 -4.189 -0.6 -32.8 17.2
H12 -2.903 -2.227 -4.531 -2.7 15.8 17.8
H13 -1.677 -2.955 -2.557 16.6 13.2 -23.0
H14 -1.158 0.025 -2.379 17.8 -38.6 38.8
H15 -1.123 1.114 0.515 -57.2 102.5 -0.4
H16 1.021 -1.091 1.051 -9.4 2.4 -3.9
H17 3.095 1.033 2.833 57.8 51.0 16.0
H18 1.787 0.368 3.774 -10.2 0.2 26.5
H19 2.655 -0.488 2.449 -11.8 14.7 25.8
H20 0.039 2.205 2.652 -3.8 -6.4 8.6
H21 1.562 2.957 2.369 6.3 -14.4 -7.5
H22 0.449 2.584 1.057 9.0 -3.8 -10.7

CN(C)c1cccc(/C=C\c2ccncc2)c1:

Energy above the relaxed shape: 12.1 kcal/mol

atom x y z Fx Fy Fz
C1 -2.216 -0.557 1.081 32.2 -28.3 6.1
N2 -1.167 -0.864 2.069 -14.2 12.1 21.9
C3 -1.424 -0.430 3.432 21.1 10.8 -4.6
C4 0.141 -0.807 1.690 30.3 -3.0 -63.9
C5 1.209 -0.703 2.563 40.9 10.8 14.4
C6 2.591 -0.670 2.142 -70.8 -8.2 -16.4
C7 2.815 -0.768 0.780 37.1 -6.5 4.7
C8 1.790 -0.870 -0.163 -6.6 7.9 -3.3
C9 2.119 -0.917 -1.611 -36.1 28.3 -3.2
C10 1.424 -0.293 -2.618 12.3 -11.6 39.1
C11 0.269 0.638 -2.491 18.2 -19.0 2.5
C12 -0.793 0.500 -3.374 -2.6 -10.1 -26.1
C13 -1.860 1.357 -3.321 5.5 28.3 43.1
N14 -1.943 2.349 -2.382 -0.4 -8.2 -24.4
C15 -0.895 2.507 -1.590 9.6 -1.2 29.7
C16 0.219 1.651 -1.548 -14.1 7.6 -18.9
C17 0.483 -0.869 0.279 -35.7 -4.2 15.6
H18 -2.187 -1.358 0.337 -5.6 6.1 -0.9
H19 -2.077 0.392 0.599 1.3 14.3 -6.1
H20 -3.144 -0.601 1.591 -20.1 1.2 7.9
H21 -1.130 0.596 3.676 1.8 6.2 -11.5
H22 -0.913 -1.006 4.185 4.3 -16.0 -0.8
H23 -2.446 -0.503 3.612 -40.8 -4.9 7.9
H24 1.017 -0.565 3.611 0.3 -2.9 6.1
H25 3.361 -0.613 2.879 8.6 2.1 3.6
H26 3.848 -0.814 0.433 -4.7 3.0 -0.9
H27 2.986 -1.485 -1.846 12.6 -9.3 -9.2
H28 1.756 -0.502 -3.609 2.7 -0.4 -15.0
H29 -0.781 -0.250 -4.168 3.2 2.5 8.5
H30 -2.695 1.295 -3.968 -13.8 -4.6 -13.7
H31 -0.953 3.318 -0.844 -1.1 -8.1 -12.0
H32 1.040 1.780 -0.875 3.4 5.4 8.1
H33 -0.356 -0.925 -0.446 21.2 -0.2 12.0

C#CC/C=C(/Br)C1CC1:

Energy above the relaxed shape: 195.6 kcal/mol

atom x y z Fx Fy Fz
C1 -0.621 1.063 -3.724 -96.1 128.6 -148.6
C2 0.031 0.554 -2.918 47.9 -44.1 51.9
C3 0.571 -0.306 -1.989 39.5 -101.0 89.7
C4 -0.363 -0.667 -0.831 -75.4 -139.7 -384.5
C5 -0.697 -0.605 0.289 -17.3 33.4 267.7
Br6 -2.122 -1.584 1.353 32.6 26.1 -25.0
C7 0.287 0.262 0.914 -97.1 -32.5 188.8
C8 0.586 -0.120 2.599 235.3 247.9 -106.9
C9 -0.202 0.949 2.157 34.7 97.1 21.3
H10 -1.059 1.821 -4.496 22.2 -51.3 46.6
H11 1.381 0.006 -1.388 33.6 35.3 -0.7
H12 1.078 -1.319 -2.335 -37.3 43.2 -1.2
H13 -1.521 -1.567 -1.333 65.3 44.5 7.0
H14 1.138 0.672 0.623 73.0 28.6 -56.9
H15 1.926 -0.050 2.815 -99.2 7.6 -13.0
H16 0.373 -0.932 2.808 -101.8 -309.9 82.9
H17 0.375 1.905 2.372 -32.1 -19.1 -9.2
H18 -1.184 0.939 2.543 -27.8 5.1 -9.9

C=CO[C@H](/C=C/B(O)O)CN:

Energy above the relaxed shape: 24.0 kcal/mol

atom x y z Fx Fy Fz
C1 1.327 -1.218 2.420 -31.5 -1.5 -34.4
C2 0.388 -2.070 1.968 23.4 -16.0 9.7
O3 -0.148 -2.132 0.725 5.2 -5.2 -8.7
C4 0.248 -1.165 -0.271 -26.1 -0.4 8.5
C5 -0.420 0.118 0.097 51.6 73.5 -14.1
C6 0.158 1.375 -0.075 -4.9 -22.8 -9.0
B7 -0.621 2.754 0.165 95.6 26.0 -12.8
O8 -1.851 2.656 0.550 -73.2 24.5 25.4
O9 0.062 4.060 0.058 -142.0 -43.3 41.5
C10 -0.382 -1.671 -1.632 63.9 27.7 37.6
N11 0.101 -0.723 -2.629 4.5 -28.7 5.3
H12 1.688 -1.277 3.402 9.2 -4.5 24.0
H13 1.590 -0.385 1.800 7.6 6.8 0.8
H14 0.107 -2.965 2.545 -3.1 15.6 -6.3
H15 1.361 -1.017 -0.327 -23.1 -11.4 -3.3
H16 -1.392 0.103 0.517 -21.9 -8.4 4.8
H17 1.207 1.426 -0.460 -19.6 -6.0 6.4
H18 -2.268 3.503 0.801 8.0 -16.4 -7.0
H19 0.865 3.859 -0.248 113.5 -17.2 -40.6
H20 -1.433 -1.791 -1.550 -22.1 -2.2 4.2
H21 0.119 -2.598 -1.808 -1.2 -18.8 -5.8
H22 -0.057 -1.187 -3.497 -0.9 6.9 -21.1
H23 -0.437 0.103 -2.575 -13.0 22.0 -4.9